# Reaction enthalpies from bond strengths (computed, gas phase, 298.15 K, bond dissociation enthalpies in kcal/mol, from a machine-learned potential, ±0.5 kcal/mol)

C=Cc1ccc(C)s1 + hydrogen peroxide, OO → Cc1ccc(O)s1 + vinyl alcohol, C=CO: ΔH -47.9 kcal/mol
  broken: C-C in C=Cc1ccc(C)s1 122.0, O-O in hydrogen peroxide, OO 50.1
  formed: C-O in Cc1ccc(O)s1 110.3, C-O in vinyl alcohol, C=CO 109.7